**Conformers (calculated, gas phase, atoms numbered as in the SMILES, hydrogens last, ±0.4 kJ/mol)**

COCCSCSC:

conformer	shape	energy above the lowest (kJ/mol)
1	C1-O2-C3-C4 -178°; O2-C3-C4-S5 67°; C3-C4-S5-C6 -83°; C4-S5-C6-S7 -65°; S5-C6-S7-C8 -65°	0.0
2	C1-O2-C3-C4 -179°; O2-C3-C4-S5 -177°; C3-C4-S5-C6 -100°; C4-S5-C6-S7 61°; S5-C6-S7-C8 62°	5.4
3	C1-O2-C3-C4 -81°; O2-C3-C4-S5 178°; C3-C4-S5-C6 -74°; C4-S5-C6-S7 -58°; S5-C6-S7-C8 -64°	6.3
4	C1-O2-C3-C4 179°; O2-C3-C4-S5 58°; C3-C4-S5-C6 55°; C4-S5-C6-S7 57°; S5-C6-S7-C8 63°	7.4
5	C1-O2-C3-C4 -177°; O2-C3-C4-S5 69°; C3-C4-S5-C6 -84°; C4-S5-C6-S7 -71°; S5-C6-S7-C8 163°	8.5

COCCSC[SiH3]:

conformer	shape	energy above the lowest (kJ/mol)
1	C1-O2-C3-C4 -178°; O2-C3-C4-S5 68°; C3-C4-S5-C6 -83°; C4-S5-C6-Si7 171°	0.0
2	C1-O2-C3-C4 -179°; O2-C3-C4-S5 70°; C3-C4-S5-C6 -81°; C4-S5-C6-Si7 -77°	0.4
3	C1-O2-C3-C4 179°; O2-C3-C4-S5 178°; C3-C4-S5-C6 -75°; C4-S5-C6-Si7 -175°	1.2
4	C1-O2-C3-C4 176°; O2-C3-C4-S5 -72°; C3-C4-S5-C6 73°; C4-S5-C6-Si7 -113°	2.0
5	C1-O2-C3-C4 -179°; O2-C3-C4-S5 -177°; C3-C4-S5-C6 81°; C4-S5-C6-Si7 82°	2.9

COCCSCc1ccco1:

conformer	shape	energy above the lowest (kJ/mol)
1	C1-O2-C3-C4 -179°; O2-C3-C4-S5 178°; C3-C4-S5-C6 -92°; C4-S5-C6-C7 55°; S5-C6-C7-C8 -107°	0.0
2	C1-O2-C3-C4 171°; O2-C3-C4-S5 -79°; C3-C4-S5-C6 60°; C4-S5-C6-C7 -89°; S5-C6-C7-C8 -21°	2.6
3	C1-O2-C3-C4 -179°; O2-C3-C4-S5 68°; C3-C4-S5-C6 -82°; C4-S5-C6-C7 -79°; S5-C6-C7-C8 -104°	3.0
4	C1-O2-C3-C4 -178°; O2-C3-C4-S5 -178°; C3-C4-S5-C6 -70°; C4-S5-C6-C7 -50°; S5-C6-C7-C8 -79°	3.1
5	C1-O2-C3-C4 83°; O2-C3-C4-S5 176°; C3-C4-S5-C6 93°; C4-S5-C6-C7 -56°; S5-C6-C7-C8 -85°	4.6

COCCSCc1cccs1:

conformer	shape	energy above the lowest (kJ/mol)
1	C1-O2-C3-C4 -180°; O2-C3-C4-S5 -67°; C3-C4-S5-C6 80°; C4-S5-C6-C7 58°; S5-C6-C7-C8 65°	0.0
2	C1-O2-C3-C4 -84°; O2-C3-C4-S5 -73°; C3-C4-S5-C6 74°; C4-S5-C6-C7 58°; S5-C6-C7-C8 -135°	1.3
3	C1-O2-C3-C4 -176°; O2-C3-C4-S5 -178°; C3-C4-S5-C6 -91°; C4-S5-C6-C7 60°; S5-C6-C7-C8 69°	2.0
4	C1-O2-C3-C4 171°; O2-C3-C4-S5 -80°; C3-C4-S5-C6 61°; C4-S5-C6-C7 -89°; S5-C6-C7-C8 -20°	2.7
5	C1-O2-C3-C4 -71°; O2-C3-C4-S5 -173°; C3-C4-S5-C6 72°; C4-S5-C6-C7 53°; S5-C6-C7-C8 -111°	4.1

COCCSCc1ccncc1:

conformer	shape	energy above the lowest (kJ/mol)
1	C1-O2-C3-C4 178°; O2-C3-C4-S5 -69°; C3-C4-S5-C6 79°; C4-S5-C6-C7 59°; S5-C6-C7-C8 -106°	0.0
2	C1-O2-C3-C4 -180°; O2-C3-C4-S5 -180°; C3-C4-S5-C6 -74°; C4-S5-C6-C7 -60°; S5-C6-C7-C8 -69°	5.6
3	C1-O2-C3-C4 -84°; O2-C3-C4-S5 -76°; C3-C4-S5-C6 71°; C4-S5-C6-C7 59°; S5-C6-C7-C8 49°	6.6
4	C1-O2-C3-C4 176°; O2-C3-C4-S5 -68°; C3-C4-S5-C6 -94°; C4-S5-C6-C7 62°; S5-C6-C7-C8 67°	9.1
5	C1-O2-C3-C4 -77°; O2-C3-C4-S5 -176°; C3-C4-S5-C6 73°; C4-S5-C6-C7 59°; S5-C6-C7-C8 -108°	9.3

COCSCC(=O)O:

conformer	shape	energy above the lowest (kJ/mol)
1	C1-O2-C3-S4 -75°; O2-C3-S4-C5 -71°; C3-S4-C5-C6 90°; S4-C5-C6-O7 123°; C5-C6-O8-H16 6°; hydrogen bond O8-H···O2 1.78 Å	0.0
2	C1-O2-C3-S4 72°; O2-C3-S4-C5 63°; C3-S4-C5-C6 73°; S4-C5-C6-O7 -17°; C5-C6-O8-H16 177°	0.2
3	C1-O2-C3-S4 176°; O2-C3-S4-C5 -69°; C3-S4-C5-C6 94°; S4-C5-C6-O7 131°; C5-C6-O8-H16 4°; hydrogen bond O8-H···O2 1.78 Å	6.1
4	C1-O2-C3-S4 -71°; O2-C3-S4-C5 -64°; C3-S4-C5-C6 177°; S4-C5-C6-O7 1°; C5-C6-O8-H16 -179°	6.3
5	C1-O2-C3-S4 72°; O2-C3-S4-C5 65°; C3-S4-C5-C6 75°; S4-C5-C6-O7 -161°; C5-C6-O8-H16 -4°	6.5